Electron affinities of radicals, calculated (isolated molecules, 298.15 K, from a machine-learned potential, ±2 kJ/mol)

radical,anion,electron affinity (kJ/mol)
C=CCC(=O)N[CH]C#N,C=CCC(=O)N[CH-]C#N,166
C=CCC(=O)O[CH]C#N,C=CCC(=O)O[CH-]C#N,176
C=C[CH]C(=O)NCC#N,C=C[CH-]C(=O)NCC#N,193
C=C[CH]C(=O)OCC#N,C=C[CH-]C(=O)OCC#N,215
C=CCC(=O)[N]CC#N,C=CCC(=O)[N-]CC#N,341